**Calculated bonds broken and formed (gas phase, 298.15 K, bond dissociation enthalpies in kJ/mol, ±2 kJ/mol)**

C=C(O)CCN + hydrogen peroxide (OO) → C=C(O)CC(N)O + water (O): ΔH -293.9 kJ/mol
  broken: C-H in C=C(O)CCN 396.9, O-O in hydrogen peroxide (OO) 209.5
  formed: C-O in C=C(O)CC(N)O 403.9, H-O in water (O) 496.4

CCCOC(=O)CCc1ccccc1 + hydrogen fluoride (F) → O=C(F)CCc1ccccc1 + 1-propanol (CCCO): ΔH 46.8 kJ/mol
  broken: C-O in CCCOC(=O)CCc1ccccc1 422.4, F-H in hydrogen fluoride (F) 570.3
  formed: C-F in O=C(F)CCc1ccccc1 508.3, O-H in 1-propanol (CCCO) 437.6

CN1CCOC(C=O)C1 + hydrogen ([H][H]) → formaldehyde (C=O) + CN1CCOCC1: ΔH -2.0 kJ/mol
  broken: C-C in CN1CCOC(C=O)C1 337.3, H-H in hydrogen ([H][H]) 435.4
  formed: C-H in formaldehyde (C=O) 368.5, C-H in CN1CCOCC1 406.2